Distorted molecules, calculated positions (Å) and forces (eV/Å, ±0.009). Atoms in the order of the SMILES, hydrogens last

C=C[C@@H](CO)N=C=O

Energy above the relaxed shape: 2.257 eV

atom x y z Fx Fy Fz
C1 -0.215 2.288 -0.194 -0.034 -0.111 0.085
C2 0.281 1.082 -0.465 -0.084 -0.148 -0.272
C3 -0.227 -0.177 0.164 1.411 -0.043 1.352
C4 -0.523 -1.280 -0.728 -8.492 5.013 -5.205
O5 -1.234 -2.338 -0.289 1.711 -1.615 1.565
N6 0.842 -0.883 0.873 1.073 0.342 1.491
C7 1.693 -0.488 1.636 0.347 0.065 0.387
O8 2.558 -0.232 2.377 0.011 0.009 -0.044
H9 0.171 3.174 -0.674 0.030 0.001 0.016
H10 -1.021 2.415 0.518 0.000 -0.004 -0.039
H11 1.095 0.967 -1.172 -0.005 -0.001 -0.001
H12 -1.018 0.051 0.881 -0.142 -0.200 -0.228
H13 -0.008 -1.334 -1.628 1.947 -0.774 -1.032
H14 -1.634 -0.682 -1.366 2.739 -0.946 1.029
H15 -0.501 -2.703 0.214 -0.513 -1.588 0.896

CC(=O)CNC(=O)[C@@H](N)Br

Energy above the relaxed shape: 5.370 eV

atom x y z Fx Fy Fz
C1 0.884 -2.666 -2.138 -1.068 7.133 -15.448
C2 0.861 -1.408 -1.677 2.947 10.654 2.428
O3 1.699 -0.452 -2.105 -4.045 -4.388 1.775
C4 -0.119 -1.007 -0.472 -2.557 -1.482 -4.935
N5 0.020 0.282 -0.005 6.656 1.486 -7.817
C6 -0.589 0.826 0.901 -5.225 -1.563 6.710
O7 -1.385 0.103 1.532 -0.881 0.985 0.535
C8 -0.230 2.126 1.435 2.485 -0.890 -0.072
N9 -1.126 2.716 2.142 -6.556 1.414 4.319
Br10 1.422 1.725 2.517 0.993 -0.200 0.235
H11 -0.199 -2.890 -2.837 2.576 1.085 1.712
H12 0.765 -3.326 -1.624 -1.654 -13.181 11.042
H13 1.617 -2.794 -2.934 0.224 -0.151 0.481
H14 -1.241 -1.205 -0.953 2.469 0.640 1.106
H15 -0.093 -1.720 0.268 0.343 -1.586 1.920
H16 0.668 0.926 -0.539 -0.652 -1.607 0.397
H17 0.063 2.808 0.755 1.993 1.810 -2.651
H18 -1.770 2.192 2.739 0.519 -1.009 -0.907
H19 -1.080 3.540 2.705 1.433 0.850 -0.831